Computed geometry and vibrations (isolated molecules, Å, at the energy minimum)

NCCC(=O)/C=C(\O)C(F)F, C6H9F2NO2

Vibrational wavenumbers, cm⁻¹: 36, 43, 95, 121, 135, 161, 218, 288, 300, 332, 343, 427, 465, 527, 580, 609, 678, 760, 818, 871, 890, 908, 913, 958, 978, 1065, 1121, 1123, 1127, 1150, 1201, 1231, 1235, 1354, 1371, 1385, 1398, 1423, 1437, 1446, 1480, 1508, 1650, 1673, 1712, 3012, 3034, 3082, 3091, 3108, 3241, 3264, 3513, 3598
Zero-point energy: 410 kJ/mol
Entropy at 298.15 K (vibrations below 60 cm^-1 counted as 60): 441.6 J/(mol K)
Rotational constants (GHz): 2.797, 0.460, 0.422

20
C6H9F2NO2
N -0.807 -0.124 -3.086
C 0.021 0.980 -2.605
C 0.800 0.549 -1.378
C -0.071 0.266 -0.183
O -1.289 0.479 -0.218
C 0.567 -0.258 1.013
C -0.175 -0.524 2.110
O -1.485 -0.351 2.200
C 0.398 -1.070 3.390
F 1.697 -1.402 3.230
F 0.332 -0.119 4.351
H -1.167 0.087 -4.006
H -1.606 -0.229 -2.475
H 0.731 1.238 -3.390
H -0.552 1.882 -2.367
H 1.518 1.319 -1.079
H 1.376 -0.353 -1.595
H 1.629 -0.441 1.030
H -1.764 0.016 1.324
H -0.152 -1.944 3.736

N#CCNC(=O)C[N+](=O)[O-], C4H5N3O3

Vibrational wavenumbers, cm⁻¹: 24, 45, 50, 90, 177, 249, 288, 335, 374, 442, 537, 548, 593, 660, 700, 799, 869, 923, 955, 1003, 1057, 1129, 1215, 1279, 1311, 1333, 1392, 1409, 1461, 1467, 1572, 1619, 1769, 2300, 3090, 3106, 3145, 3205, 3596
Zero-point energy: 276 kJ/mol
Entropy at 298.15 K (vibrations below 60 cm^-1 counted as 60): 417.3 J/(mol K)
Rotational constants (GHz): 2.840, 0.703, 0.622

15
C4H5N3O3
N -2.717 2.603 -0.440
C -1.739 2.261 0.071
C -0.477 1.829 0.694
N 0.066 0.648 0.067
C -0.229 -0.574 0.566
O -0.882 -0.763 1.570
C 0.278 -1.785 -0.212
N 1.563 -1.565 -0.934
O 1.561 -0.734 -1.839
O 2.526 -2.220 -0.588
H 0.241 2.642 0.634
H -0.665 1.598 1.740
H 0.501 0.707 -0.841
H 0.430 -2.599 0.484
H -0.456 -2.048 -0.971

c1cc2c(c(C[C@H]3CCCNCC3)c1)CC2, C15H21N

Vibrational wavenumbers, cm⁻¹: 14, 41, 51, 109, 152, 166, 213, 215, 238, 264, 281, 326, 371, 387, 441, 467, 482, 494, 530, 551, 596, 629, 698, 721, 747, 764, 786, 799, 834, 849, 865, 878, 904, 909, 918, 947, 968, 984, 1018, 1037, 1043, 1050, 1060, 1083, 1093, 1098, 1125, 1155, 1166, 1182, 1193, 1194, 1205, 1213, 1225, 1230, 1256, 1266, 1275, 1284, 1293, 1318, 1337, 1358, 1362, 1373, 1378, 1392, 1404, 1412, 1433, 1467, 1468, 1481, 1484, 1484, 1489, 1492, 1494, 1505, 1512, 1514, 1633, 1658, 2933, 2959, 3009, 3011, 3015, 3023, 3040, 3056, 3059, 3064, 3066, 3066, 3070, 3073, 3077, 3107, 3122, 3162, 3183, 3198, 3552
Zero-point energy: 871 kJ/mol
Entropy at 298.15 K (vibrations below 60 cm^-1 counted as 60): 494.4 J/(mol K)
Rotational constants (GHz): 1.021, 0.294, 0.278

37
C15H21N
C -1.426 2.967 2.257
C -0.843 3.888 1.383
C -0.544 3.402 0.123
C -0.800 2.090 -0.252
C -1.383 1.157 0.596
C -1.650 -0.267 0.203
C -0.388 -1.040 -0.200
C 0.601 -1.150 0.965
C 2.056 -1.244 0.510
C 2.442 -2.547 -0.170
N 1.589 -2.872 -1.310
C 0.302 -3.433 -0.906
C -0.806 -2.389 -0.787
C -1.687 1.648 1.872
C -0.244 2.285 -1.653
C 0.040 3.772 -1.228
H -1.685 3.274 3.262
H -0.648 4.905 1.692
H -2.139 -0.786 1.032
H -2.351 -0.287 -0.637
H 0.109 -0.475 -0.992
H 0.340 -2.001 1.603
H 0.505 -0.258 1.587
H 2.715 -1.111 1.373
H 2.255 -0.417 -0.175
H 2.419 -3.357 0.576
H 3.469 -2.466 -0.529
H 2.071 -3.543 -1.889
H -0.002 -4.176 -1.644
H 0.406 -3.965 0.050
H -1.602 -2.816 -0.168
H -1.242 -2.208 -1.772
H -2.141 0.978 2.592
H 0.649 1.707 -1.887
H -0.962 2.171 -2.464
H -0.519 4.518 -1.790
H 1.094 4.045 -1.222

C#C[C@H]1c2nnc(C=C)cc2C[C@H](C#Cc2ncno2)[C@H]1C(C)C, C19H18N4O

Vibrational wavenumbers, cm⁻¹: 2, 15, 27, 37, 54, 68, 89, 100, 109, 128, 136, 152, 176, 192, 235, 245, 256, 289, 309, 325, 333, 353, 394, 400, 414, 416, 434, 451, 495, 502, 519, 551, 560, 569, 604, 646, 651, 656, 667, 710, 748, 748, 774, 813, 822, 862, 874, 901, 921, 923, 928, 935, 938, 948, 971, 976, 979, 984, 1006, 1026, 1044, 1055, 1076, 1101, 1143, 1148, 1166, 1168, 1186, 1200, 1221, 1240, 1253, 1260, 1263, 1276, 1293, 1297, 1312, 1318, 1350, 1359, 1367, 1385, 1391, 1410, 1425, 1428, 1440, 1476, 1487, 1492, 1504, 1507, 1512, 1523, 1589, 1602, 1650, 1683, 2168, 2313, 3017, 3030, 3032, 3036, 3046, 3060, 3090, 3104, 3109, 3114, 3118, 3122, 3157, 3188, 3192, 3248, 3274, 3459
Zero-point energy: 872 kJ/mol
Entropy at 298.15 K (vibrations below 60 cm^-1 counted as 60): 650.7 J/(mol K)
Rotational constants (GHz): 0.254, 0.181, 0.117

42
C19H18N4O
C 2.592 0.722 3.349
C 2.140 0.932 2.251
C 1.574 1.186 0.922
C 2.001 0.144 -0.078
N 2.872 0.495 -1.010
N 3.227 -0.393 -1.940
C 2.688 -1.617 -1.940
C 3.162 -2.482 -3.026
C 2.758 -3.733 -3.257
C 1.747 -2.023 -0.980
C 1.397 -1.119 -0.011
C 0.426 -1.346 1.100
C -0.589 -0.178 1.196
C -1.684 -0.424 0.262
C -2.554 -0.650 -0.544
C -3.583 -0.899 -1.482
N -3.728 -1.926 -2.266
C -4.884 -1.601 -2.927
N -5.423 -0.466 -2.585
O -4.553 0.020 -1.609
C 0.027 1.236 0.944
C -0.531 2.272 1.927
C 0.117 3.640 1.732
C -2.045 2.399 1.787
H 3.008 0.545 4.310
H 1.955 2.141 0.563
H 3.899 -2.016 -3.667
H 2.021 -4.231 -2.641
H 3.161 -4.296 -4.085
H 1.310 -3.011 -1.008
H -0.105 -2.288 0.974
H 0.978 -1.391 2.040
H -1.002 -0.192 2.207
H -5.334 -2.225 -3.679
H -0.258 1.546 -0.066
H -0.298 1.923 2.938
H 1.176 3.634 1.981
H -0.367 4.377 2.371
H 0.006 3.974 0.698
H -2.428 3.132 2.496
H -2.566 1.459 1.969
H -2.310 2.733 0.782